# Conformers (computed, gas phase, atoms numbered as in the SMILES, hydrogens last, from a machine-learned potential, ±0.4 kJ/mol)

## O=S(=O)(N[C@@H]1CC[C@@H](Cc2ncsn2)S1)[C@@]12CCCC[C@H]1CCO2

conformer: shape | energy above the lowest (kJ/mol)
1: O1-S2-N4-C5 -20°; S2-N4-C5-C6 -120°; C7-C8-C9-C10 174°; C8-C9-C10-N11 49°; O1-S2-C16-C17 177°; S2 on C16 axial; O24 on C16 equatorial; C22 on C21 equatorial | 0.0
2: O1-S2-N4-C5 156°; S2-N4-C5-C6 -104°; C7-C8-C9-C10 -68°; C8-C9-C10-N11 94°; O1-S2-C16-C17 176°; S2 on C16 axial; O24 on C16 equatorial; C22 on C21 equatorial | 1.2
3: O1-S2-N4-C5 -23°; S2-N4-C5-C6 -126°; C7-C8-C9-C10 -63°; C8-C9-C10-N11 -64°; O1-S2-C16-C17 177°; S2 on C16 axial; O24 on C16 equatorial; C22 on C21 equatorial | 1.4
4: O1-S2-N4-C5 27°; S2-N4-C5-C6 -124°; C7-C8-C9-C10 -66°; C8-C9-C10-N11 161°; O1-S2-C16-C17 -47°; S2 on C16 axial; O24 on C16 equatorial; C22 on C21 equatorial | 3.2
5: O1-S2-N4-C5 -155°; S2-N4-C5-C6 -128°; C7-C8-C9-C10 -64°; C8-C9-C10-N11 90°; O1-S2-C16-C17 -50°; S2 on C16 axial; O24 on C16 equatorial; C22 on C21 equatorial | 3.3

## C=CO[C@@H](/C=C/[N+](=O)[O-])CC

1: C1-C2-O3-C4 -7°; C2-O3-C4-C5 81°; O3-C4-C5-C6 6°; C5-C6-N7-O8 -179°; O3-C4-C10-C11 64° | 0.0
2: C1-C2-O3-C4 -6°; C2-O3-C4-C5 81°; O3-C4-C5-C6 5°; C5-C6-N7-O8 -179°; O3-C4-C10-C11 -60° | 1.7
3: C1-C2-O3-C4 -6°; C2-O3-C4-C5 80°; O3-C4-C5-C6 10°; C5-C6-N7-O8 -179°; O3-C4-C10-C11 177° | 2.7
4: C1-C2-O3-C4 0°; C2-O3-C4-C5 158°; O3-C4-C5-C6 0°; C5-C6-N7-O8 -179°; O3-C4-C10-C11 -58° | 2.8
5: C1-C2-O3-C4 0°; C2-O3-C4-C5 76°; O3-C4-C5-C6 -138°; C5-C6-N7-O8 0°; O3-C4-C10-C11 63° | 3.9

## C=CO[C@@H](/C=C\[N+](=O)[O-])CC

1: C1-C2-O3-C4 -1°; C2-O3-C4-C5 75°; O3-C4-C5-C6 -159°; C5-C6-N7-O8 173°; O3-C4-C10-C11 65° | 0.0
2: C1-C2-O3-C4 0°; C2-O3-C4-C5 73°; O3-C4-C5-C6 -160°; C5-C6-N7-O8 175°; O3-C4-C10-C11 -62° | 2.8
3: C1-C2-O3-C4 -162°; C2-O3-C4-C5 74°; O3-C4-C5-C6 -152°; C5-C6-N7-O8 166°; O3-C4-C10-C11 64° | 7.2

## CC(=O)CN(C)C(=O)CCl

1: C1-C2-C4-N5 -165°; C2-C4-N5-C6 -85°; C4-N5-C7-O8 7°; N5-C7-C9-Cl10 -66° | 0.0
2: C1-C2-C4-N5 -37°; C2-C4-N5-C6 -77°; C4-N5-C7-O8 4°; N5-C7-C9-Cl10 73° | 2.8
3: C1-C2-C4-N5 -166°; C2-C4-N5-C6 -84°; C4-N5-C7-O8 7°; N5-C7-C9-Cl10 77° | 3.6
4: C1-C2-C4-N5 -166°; C2-C4-N5-C6 82°; C4-N5-C7-O8 167°; N5-C7-C9-Cl10 -68° | 4.0
5: C1-C2-C4-N5 35°; C2-C4-N5-C6 80°; C4-N5-C7-O8 6°; N5-C7-C9-Cl10 65° | 5.2

## CSCOC(=O)c1cccc(C(C)(C)C)c1

1: C1-S2-C3-O4 -75°; S2-C3-O4-C5 102°; C3-O4-C5-O6 2°; O4-C5-C7-C8 5°; C10-C11-C12-C13 62° | 0.0
2: C1-S2-C3-O4 69°; S2-C3-O4-C5 -178°; C3-O4-C5-O6 -1°; O4-C5-C7-C8 -178°; C10-C11-C12-C13 1° | 2.5
3: C1-S2-C3-O4 -68°; S2-C3-O4-C5 178°; C3-O4-C5-O6 2°; O4-C5-C7-C8 -1°; C10-C11-C12-C13 -120° | 2.5
4: C1-S2-C3-O4 -69°; S2-C3-O4-C5 -175°; C3-O4-C5-O6 0°; O4-C5-C7-C8 -1°; C10-C11-C12-C13 -179° | 2.6
5: C1-S2-C3-O4 -71°; S2-C3-O4-C5 169°; C3-O4-C5-O6 1°; O4-C5-C7-C8 -4°; C10-C11-C12-C13 180° | 2.7

## NC[C@@H](CC(=O)O)C1CC1

1: H11-N1-C2-C3 62°; N1-C2-C3-C4 50°; C2-C3-C4-C5 -79°; C3-C4-C5-O6 -29°; C4-C5-O7-H18 178° | 0.0
2: H11-N1-C2-C3 -172°; N1-C2-C3-C4 62°; C2-C3-C4-C5 -175°; C3-C4-C5-O6 -119°; C4-C5-O7-H18 179° | 3.6
3: H11-N1-C2-C3 -82°; N1-C2-C3-C4 56°; C2-C3-C4-C5 57°; C3-C4-C5-O6 80°; C4-C5-O7-H18 178° | 4.8
4: H11-N1-C2-C3 66°; N1-C2-C3-C4 -55°; C2-C3-C4-C5 -51°; C3-C4-C5-O6 103°; C4-C5-O7-H18 178° | 5.5
5: H11-N1-C2-C3 -178°; N1-C2-C3-C4 175°; C2-C3-C4-C5 -165°; C3-C4-C5-O6 39°; C4-C5-O7-H18 -177° | 5.6